Enthalpies of homolysis (calculated, isolated molecules, 298.15 K, some bonds left out, ±0.4 kcal/mol):

**C#CCCC=[N+]=[N-]**

bond: radicals formed | enthalpy of homolysis (kcal/mol)
- C-C: C#C[CH2] + [CH2]C=[N+]=[N-] | 60.3
- C-H: C#CC[CH]C=[N+]=[N-] + [H] | 75.1
- C-C: C#CC[CH2] + [CH]=[N+]=[N-] | 86.7
- C-H: C#C[CH]CC=[N+]=[N-] + [H] | 89.5
- C-H: C#CCC[C]=[N+]=[N-] + [H] | 96.0
- C-C: [C]#C + [CH2]CC=[N+]=[N-] | 125.4
- C-H: [C]#CCCC=[N+]=[N-] + [H] | 133.3

**C=CC(C)=[N+]=[N-]**

- C-H: [CH2]C(C=C)=[N+]=[N-] + [H] | 76.5
- C-C: C=C[C]=[N+]=[N-] + [CH3] | 84.4
- C-H: C=[C]C(C)=[N+]=[N-] + [H] | 89.4
- C-H: [CH]=CC(C)=[N+]=[N-] + [H] | 112.2